# Electron affinities of radicals, computed (gas phase, 298.15 K, machine-learned potential, ±1.9 kJ/mol)

radical,anion,electron affinity (kJ/mol)
[NH]CC=NCC1CC1,[NH-]CC=NCC1CC1,103.5
[NH]CC=NCCN,[NH-]CC=NCCN,109.2
[NH]CCN=CCN,[NH-]CCN=CCN,113.0
[NH]CC=NCCO,[NH-]CC=NCCO,121.0
[NH]CCN=CCCN,[NH-]CCN=CCCN,124.1
[NH]CCC=NCCN,[NH-]CCC=NCCN,126.1
[NH]CC=NCC(N)=O,[NH-]CC=NCC(N)=O,158.1
NCC=N[CH]C(N)=O,NCC=N[CH-]C(N)=O,169.8
NCC=NCC[O],NCC=NCC[O-],218.9
[NH]C(=O)CN=CCN,[NH-]C(=O)CN=CCN,293.1